Conformers, calculated (gas phase, atoms numbered as in the SMILES, hydrogens last, ±0.4 kJ/mol)

**C=C(/C=C/c1ccc(C#N)cc1)CCl**

| conformer | shape | relative energy (kJ/mol) |
| --- | --- | --- |
| 1 | C1-C2-C3-C4 -179°; C3-C4-C5-C6 -166°; C1-C2-C13-Cl14 109° | 0.00 |
| 2 | C1-C2-C3-C4 180°; C3-C4-C5-C6 174°; C1-C2-C13-Cl14 0° | 3.38 |
| 3 | C1-C2-C3-C4 32°; C3-C4-C5-C6 12°; C1-C2-C13-Cl14 115° | 9.31 |
| 4 | C1-C2-C3-C4 32°; C3-C4-C5-C6 12°; C1-C2-C13-Cl14 -120° | 9.98 |
| 5 | C1-C2-C3-C4 37°; C3-C4-C5-C6 15°; C1-C2-C13-Cl14 2° | 13.83 |

**C=C(/C=C\c1ccc(C#N)cc1)CCl**

| conformer | shape | relative energy (kJ/mol) |
| --- | --- | --- |
| 1 | C1-C2-C3-C4 48°; C3-C4-C5-C6 44°; C1-C2-C13-Cl14 -117° | 0.00 |
| 2 | C1-C2-C3-C4 -163°; C3-C4-C5-C6 59°; C1-C2-C13-Cl14 -116° | 3.43 |
| 3 | C1-C2-C3-C4 44°; C3-C4-C5-C6 45°; C1-C2-C13-Cl14 115° | 4.36 |
| 4 | C1-C2-C3-C4 51°; C3-C4-C5-C6 39°; C1-C2-C13-Cl14 1° | 6.92 |

**C=C(/C=C/c1ccc(C#N)cc1)CO**

| conformer | shape | relative energy (kJ/mol) |
| --- | --- | --- |
| 1 | C1-C2-C3-C4 -178°; C3-C4-C5-C6 -170°; C1-C2-C13-O14 118°; C2-C13-O14-H25 -54° | 0.00 |
| 2 | C1-C2-C3-C4 177°; C3-C4-C5-C6 -8°; C1-C2-C13-O14 4°; C2-C13-O14-H25 68° | 2.41 |
| 3 | C1-C2-C3-C4 -178°; C3-C4-C5-C6 -168°; C1-C2-C13-O14 117°; C2-C13-O14-H25 -175° | 6.27 |
| 4 | C1-C2-C3-C4 29°; C3-C4-C5-C6 -169°; C1-C2-C13-O14 118°; C2-C13-O14-H25 -62° | 10.05 |
| 5 | C1-C2-C3-C4 -30°; C3-C4-C5-C6 0°; C1-C2-C13-O14 129°; C2-C13-O14-H25 -57° | 10.64 |

**C=C(/C=C\c1ccc(C#N)cc1)CO**

| conformer | shape | relative energy (kJ/mol) |
| --- | --- | --- |
| 1 | C1-C2-C3-C4 -166°; C3-C4-C5-C6 53°; C1-C2-C13-O14 -16°; C2-C13-O14-H25 -61° | 0.00 |
| 2 | C1-C2-C3-C4 56°; C3-C4-C5-C6 42°; C1-C2-C13-O14 -119°; C2-C13-O14-H25 -172° | 0.11 |
| 3 | C1-C2-C3-C4 42°; C3-C4-C5-C6 45°; C1-C2-C13-O14 115°; C2-C13-O14-H25 -61° | 0.17 |
| 4 | C1-C2-C3-C4 49°; C3-C4-C5-C6 41°; C1-C2-C13-O14 4°; C2-C13-O14-H25 62° | 0.41 |
| 5 | C1-C2-C3-C4 47°; C3-C4-C5-C6 44°; C1-C2-C13-O14 -1°; C2-C13-O14-H25 -67° | 2.26 |

**C=C(/C=C/c1ccc(C#N)cc1)OC(C)=O**

| conformer | shape | relative energy (kJ/mol) |
| --- | --- | --- |
| 1 | C1-C2-C3-C4 -180°; C3-C4-C5-C6 5°; C1-C2-O13-C14 -51°; C2-O13-C14-C15 -179° | 0.00 |
| 2 | C1-C2-C3-C4 30°; C3-C4-C5-C6 -165°; C1-C2-O13-C14 -121°; C2-O13-C14-C15 -176° | 8.16 |
| 3 | C1-C2-C3-C4 26°; C3-C4-C5-C6 -14°; C1-C2-O13-C14 -126°; C2-O13-C14-C15 -177° | 8.39 |
| 4 | C1-C2-C3-C4 31°; C3-C4-C5-C6 14°; C1-C2-O13-C14 37°; C2-O13-C14-C15 180° | 12.11 |

**C=C(/C=C\c1ccc(C#N)cc1)OC(F)(F)F**

| conformer | shape | relative energy (kJ/mol) |
| --- | --- | --- |
| 1 | C1-C2-C3-C4 -164°; C3-C4-C5-C6 45°; C1-C2-O13-C14 14°; C2-O13-C14-F15 55° | 0.00 |
| 2 | C1-C2-C3-C4 174°; C3-C4-C5-C6 134°; C1-C2-O13-C14 85°; C2-O13-C14-F15 51° | 0.27 |
| 3 | C1-C2-C3-C4 42°; C3-C4-C5-C6 45°; C1-C2-O13-C14 -123°; C2-O13-C14-F15 50° | 2.59 |
| 4 | C1-C2-C3-C4 46°; C3-C4-C5-C6 -140°; C1-C2-O13-C14 1°; C2-O13-C14-F15 179° | 2.93 |
| 5 | C1-C2-C3-C4 41°; C3-C4-C5-C6 -134°; C1-C2-O13-C14 8°; C2-O13-C14-F15 176° | 3.18 |